## Geometry and vibrations, computed (gas phase, Å, at the energy minimum)

### C[S@@](=O)[C@@H]1C(=O)N[C@@H]1[Si](C)(C)C, C7H15NO2SSi

Vibrational wavenumbers, cm⁻¹: 52, 57, 83, 110, 127, 139, 151, 159, 174, 184, 205, 209, 217, 220, 246, 303, 334, 354, 382, 449, 500, 574, 639, 649, 685, 700, 702, 708, 756, 775, 786, 813, 869, 871, 875, 929, 960, 979, 992, 1039, 1112, 1138, 1198, 1206, 1274, 1286, 1288, 1295, 1299, 1339, 1370, 1454, 1458, 1460, 1464, 1467, 1472, 1476, 1481, 1841, 3016, 3022, 3028, 3028, 3045, 3094, 3100, 3102, 3103, 3108, 3132, 3147, 3150, 3167, 3612
Zero-point energy: 134.6 kcal/mol
Entropy at 298.15 K (vibrations below 60 cm^-1 counted as 60): 527.0 J/(mol K)
Rotational constants (GHz): 1.103, 0.570, 0.462

27
C[S@@](=O)[C@@H]1C(=O)N[C@@H]1[Si](C)(C)C C7H15NO2SSi
H 2.064 -2.147 1.470
H 0.337 -2.477 1.466
H 0.343 -3.161 -1.523
N -1.852 -0.895 -0.020
O -3.174 0.579 1.256
H 3.298 -0.277 -0.821
O 0.337 1.363 1.660
H -2.173 2.675 1.701
C -2.315 0.286 0.467
C -1.440 3.256 1.146
Si 0.996 -1.022 -0.426
H -0.919 -0.473 -1.889
H -0.925 3.964 1.790
H -2.015 -1.830 0.318
H 2.378 0.997 -0.019
H 1.147 -2.091 -2.671
H 0.930 -0.908 2.037
C 1.157 -2.442 -1.637
H 2.181 0.710 -1.756
C 2.331 0.228 -0.788
H -1.902 3.780 0.311
H 2.092 -2.981 -1.479
C -1.297 1.074 -0.391
H -1.744 1.655 -1.198
C -0.742 -0.319 -0.820
C 1.083 -1.697 1.304
S -0.175 2.152 0.513

### C[S@@](=O)[C@@H]1C(=O)N[C@H]1[Si](C)(C)C, C7H15NO2SSi

Vibrational wavenumbers, cm⁻¹: 28, 49, 63, 82, 133, 146, 146, 151, 158, 170, 181, 193, 212, 216, 248, 306, 319, 343, 364, 436, 519, 585, 626, 670, 678, 698, 704, 711, 753, 771, 789, 818, 866, 866, 879, 924, 959, 984, 991, 1037, 1115, 1142, 1159, 1214, 1258, 1291, 1291, 1294, 1299, 1338, 1376, 1457, 1458, 1459, 1460, 1470, 1471, 1471, 1477, 1842, 3028, 3028, 3030, 3031, 3044, 3101, 3109, 3110, 3111, 3113, 3114, 3116, 3149, 3166, 3617
Zero-point energy: 134.4 kcal/mol
Entropy at 298.15 K (vibrations below 60 cm^-1 counted as 60): 536.7 J/(mol K)
Rotational constants (GHz): 1.152, 0.458, 0.407

27
C[S@@](=O)[C@@H]1C(=O)N[C@H]1[Si](C)(C)C C7H15NO2SSi
S -1.511 1.369 1.921
H -0.428 -0.013 -3.555
H -1.778 -2.146 -0.095
H 1.308 -0.042 -3.233
C 1.158 1.516 1.012
H 1.665 -2.853 -1.162
C 0.380 -0.605 -3.122
C -0.149 0.631 -0.399
C -1.557 -1.944 -1.144
H 1.488 2.083 -1.032
H 2.381 -1.343 -0.597
C -0.069 0.589 1.154
O 1.906 2.061 1.780
H 1.272 -2.241 0.439
H -1.022 1.209 -0.720
Si 0.041 -1.001 -1.331
O -1.660 2.696 1.280
H 0.476 -1.517 -3.712
H -1.497 2.160 4.126
H 0.147 2.221 3.406
C -0.758 1.631 3.529
C 1.471 -1.944 -0.591
H -2.396 -1.384 -1.558
H -0.537 0.664 3.979
H -1.509 -2.903 -1.662
H 0.111 -0.374 1.631
N 1.067 1.479 -0.345